Calculated electron affinities of radicals (isolated molecules, 298.15 K, ±2 kJ/mol)

{"radical": "[O]C(=O)c1ccc(-c2ccccc2)[nH]1", "anion": "O=C([O-])c1ccc(-c2ccccc2)[nH]1", "electron_affinity_kj_per_mol": 368.7}
{"radical": "O=C(O)C1=CC=C(c2ccccc2)[N]1", "anion": "O=C(O)c1ccc(-c2ccccc2)[n-]1", "electron_affinity_kj_per_mol": 312.0}
{"radical": "CN(C)[C]1CC(Br)CCC1=O", "anion": "CN(C)[C-]1CC(Br)CCC1=O", "electron_affinity_kj_per_mol": 155.0}
{"radical": "CN(C)C1CC(Br)C[CH]C1=O", "anion": "CN(C)C1CC(Br)C[CH-]C1=O", "electron_affinity_kj_per_mol": 209.4}